Computed heats of reaction (gas phase, 298.15 K, ±3 kJ/mol)

reaction: type; ΔH (kJ/mol)
- CC(C)CCOS(C)(=O)=O + methane (C) = ethane (CC) + CCCCOS(C)(=O)=O: exchange of groups with methane; 18.0
- CC(C)CC[N+](=O)[O-] + methane (C) = ethane (CC) + CCCC[N+](=O)[O-]: exchange of groups with methane; 17.8
- CC(C)CCc1ccc(C#N)cc1 + chlorine (ClCl) = CC(C)CCc1ccc(C#N)cc1Cl + hydrogen chloride (Cl): chlorination of the aromatic ring; -120.3
- CC(C)CCc1ccccc1 + nitric acid (O[N+](=O)[O-]) = CC(C)CCc1cccc([N+](=O)[O-])c1 + water (O): nitration of the aromatic ring with nitric acid; -130.1